# Reaction energies (computed, isolated molecules, 298.15 K, ±4 kJ/mol)

reaction: ΔH (kJ/mol)
- O=C(NCc1ccccc1)C(Br)CCO + Cl ⇌ O=C(NCc1ccccc1)C(Cl)CCO + Br: 7.8
- O=C(NCc1ccccc1)C(Br)CCO + ClCl ⇌ O=C(NCc1cccc(Cl)c1)C(Br)CCO + Cl: -118.6
- O=C(NCc1ccccc1)C(Br)CCO ⇌ O=CCC(Br)C(=O)NCc1ccccc1 + [H][H]: 82.1
- O=C(NCc1ccccc1)C(Br)CCO + ClCl ⇌ O=C(NCc1ccccc1)C(Br)C(Cl)CO + Cl: -114.2
- O=C(NCc1ccccc1)C(Br)CCO + O ⇌ NCc1ccccc1 + O=C(O)C(Br)CCO: 47.6
- O=C(NCc1ccccc1)C(Br)CCO ⇌ O=C(C=CCO)NCc1ccccc1 + Br: 73.2
- O=C(NCc1ccccc1)C(Br)CCO ⇌ C=CC(Br)C(=O)NCc1ccccc1 + O: 52.3
- O=C(NCc1ccccc1)C(Br)CCO + N ⇌ NC(CCO)C(=O)NCc1ccccc1 + Br: 5.4
- O=C(NCc1ccccc1)C(O)CC(F)(F)F + O ⇌ NCc1ccccc1 + O=C(O)C(O)CC(F)(F)F: 44.8
- O=C(NCc1ccccc1)C(O)CC(F)(F)F + ClCl ⇌ O=C(NCc1ccccc1)C(O)(Cl)CC(F)(F)F + Cl: -123.4
- O=C(NCc1ccccc1)C(O)CC(F)(F)F ⇌ O=C(C=CC(F)(F)F)NCc1ccccc1 + O: 60.9
- O=C(NCc1ccccc1)C(O)CC(F)(F)F + ClCl ⇌ O=C(NCc1ccc(Cl)cc1)C(O)CC(F)(F)F + Cl: -116.4
- O=C(NCc1ccccc1)C(O)CC(F)(F)F + O[N+](=O)[O-] ⇌ O=C(NCc1ccc([N+](=O)[O-])cc1)C(O)CC(F)(F)F + O: -120.8
- O=C(NCc1ccccc1)C(O)CC(F)(F)F + C ⇌ CCC(O)C(=O)NCc1ccccc1 + FC(F)F: 37.9
- O=C(NCc1ccccc1)C(O)CC(F)(F)F ⇌ O=C(CC(F)(F)F)C(=O)NCc1ccccc1 + [H][H]: 83.7
- O=C(NCc1ccccc1)C(O)CC(F)(F)F + O[N+](=O)[O-] ⇌ O=C(NCc1cccc([N+](=O)[O-])c1)C(O)CC(F)(F)F + O: -119.4
- O=C(O)CC(C(=O)NCC1CC1)[N+](=O)[O-] + C ⇌ CC1CC1 + CNC(=O)C(CC(=O)O)[N+](=O)[O-]: 19.5
- O=C(O)CC(C(=O)NCC1CC1)[N+](=O)[O-] + CO ⇌ COC(=O)CC(C(=O)NCC1CC1)[N+](=O)[O-] + O: -23.6
- O=C(O)CC(C(=O)NCC1CC1)[N+](=O)[O-] ⇌ CC(C(=O)NCC1CC1)[N+](=O)[O-] + O=C=O: -31.1
- O=C(O)CC(C(=O)NCC1CC1)[N+](=O)[O-] + O ⇌ NCC1CC1 + O=C(O)CC(C(=O)O)[N+](=O)[O-]: 48.6
- O=C(O)CC(C(=O)NCC1CC1)[N+](=O)[O-] + C ⇌ CC(CC(=O)O)[N+](=O)[O-] + O=CNCC1CC1: 24.0
- O=C(O)CC(C(=O)NCC1CC1)[N+](=O)[O-] + ClCl ⇌ O=C(O)CC(Cl)(C(=O)NCC1CC1)[N+](=O)[O-] + Cl: -94.3
- O=C(O)CC(C(=O)NCC1CC1)[N+](=O)[O-] + 3 [H][H] ⇌ NC(CC(=O)O)C(=O)NCC1CC1 + 2 O: -456.1
- O=C(O)CC(C(=O)NCC1CC1)[N+](=O)[O-] + [H][H] ⇌ CC(C)CNC(=O)C(CC(=O)O)[N+](=O)[O-]: -162.6
- O=C(O)CNC(=O)C(C[N+](=O)[O-])C(F)(F)F + 3 [H][H] ⇌ NCC(C(=O)NCC(=O)O)C(F)(F)F + 2 O: -440.0
- O=C(O)CNC(=O)C(C[N+](=O)[O-])C(F)(F)F + O ⇌ NCC(=O)O + O=C(O)C(C[N+](=O)[O-])C(F)(F)F: 34.5
- O=C(O)CNC(=O)C(C[N+](=O)[O-])C(F)(F)F + CO ⇌ COC(=O)CNC(=O)C(C[N+](=O)[O-])C(F)(F)F + O: -19.2
- O=C(O)CNC(=O)C(C[N+](=O)[O-])C(F)(F)F + C ⇌ CC(C[N+](=O)[O-])C(F)(F)F + O=CNCC(=O)O: 21.0
- O=C(O)CNC(=O)C(C[N+](=O)[O-])C(F)(F)F ⇌ CNC(=O)C(C[N+](=O)[O-])C(F)(F)F + O=C=O: -25.1
- O=C(O)CNC(=O)C(C[N+](=O)[O-])C(F)(F)F + CN ⇌ CNC(=O)CNC(=O)C(C[N+](=O)[O-])C(F)(F)F + O: -34.4
- O=C(O)CNC(=O)C(C[N+](=O)[O-])C(F)(F)F + C ⇌ CC(=O)NCC(=O)O + O=[N+]([O-])CCC(F)(F)F: 4.4
- O=C(O)CNC(=O)C(C[N+](=O)[O-])C(F)(F)F + ClCl ⇌ O=C(O)C(Cl)NC(=O)C(C[N+](=O)[O-])C(F)(F)F + Cl: -106.0